Calculated tautomers (isolated molecules, 298.15 K, machine-learned potential, ±0.6 kcal/mol)

tautomer A                        tautomer B                        ΔH (A to B) (kcal/mol)  ΔG (A to B) (kcal/mol)
CC(=O)c1cccc(OCS)c1               C=C(O)c1cccc(OCS)c1               12.7                    13.0
CC(=O)c1cccc(OC[N+](=O)[O-])c1    C=C(O)c1cccc(OC=[N+]([O-])O)c1    27.9                    27.6
CC(=O)c1cccc(OC[N+](=O)[O-])c1    CC(=O)c1cccc(OC=[N+]([O-])O)c1    14.8                    14.3
CC(=O)c1cccc(OC[N+](=O)[O-])c1    C=C(O)c1cccc(OC[N+](=O)[O-])c1    12.0                    12.4
CC(C)(C)COc1cccc(C(N)=O)c1        CC(C)(C)COc1cccc(C(=N)O)c1        11.6                    11.9
CC(C)(C)COc1cccc(O)c1             CC(C)(C)COC1=CC=CC(=O)C1          14.2                    13.5
CC(C)(C)COc1cccc(S)c1             CC(C)(C)COC1=CC=CC(=S)C1          20.7                    20.8
CC(C)(C)c1cccc(OCC(N)=O)c1        CC(C)(C)c1cccc(OCC(=N)O)c1        12.5                    12.5
CC(C)(C)c1cccc(OCC(N)=O)c1        CC(C)(C)c1cccc(OC=C(N)O)c1        24.3                    24.1
CC(C)(C)c1cccc(OCC=O)c1           CC(C)(C)c1cccc(OC=CO)c1           5.0                     5.1
CC(C)(C)c1cccc(OC[N+](=O)[O-])c1  CC(C)(C)c1cccc(OC=[N+]([O-])O)c1  14.9                    14.5
CC(C)c1cccc(OCC(N)=O)c1           CC(C)c1cccc(OC=C(N)O)c1           24.3                    24.1
CC(C)c1cccc(OCC(N)=O)c1           CC(C)c1cccc(OCC(=N)O)c1           12.8                    13.1
CC(C)c1cccc(OC[N+](=O)[O-])c1     CC(C)c1cccc(OC=[N+]([O-])O)c1     15.4                    15.0
CCCOc1cccc(C(C)=O)c1              C=C(O)c1cccc(OCCC)c1              13.2                    13.5
CCCOc1cccc(C(N)=O)c1              CCCOc1cccc(C(=N)O)c1              11.8                    11.9